# Conformers of COC[C@](C)(c1nnc(OC)o1)[C@@H](F)C(=O)OC, computed (gas phase, atoms numbered as in the SMILES, hydrogens last, from a machine-learned potential, ±0.4 kJ/mol)

{"conformer": "1", "shape": "C1-O2-C3-C4 -176°; O2-C3-C4-C5 -62°; C3-C4-C6-N7 -11°; N8-C9-O10-C11 0°; C3-C4-C13-F14 52°", "relative_energy_kj_per_mol": 0.0}
{"conformer": "2", "shape": "C1-O2-C3-C4 176°; O2-C3-C4-C5 62°; C3-C4-C6-N7 147°; N8-C9-O10-C11 -1°; C3-C4-C13-F14 -55°", "relative_energy_kj_per_mol": 1.8}
{"conformer": "3", "shape": "C1-O2-C3-C4 176°; O2-C3-C4-C5 -175°; C3-C4-C6-N7 12°; N8-C9-O10-C11 0°; C3-C4-C13-F14 -64°", "relative_energy_kj_per_mol": 3.8}
{"conformer": "4", "shape": "C1-O2-C3-C4 -168°; O2-C3-C4-C5 -51°; C3-C4-C6-N7 -35°; N8-C9-O10-C11 -1°; C3-C4-C13-F14 -180°", "relative_energy_kj_per_mol": 5.4}